# Reaction enthalpies from bond strengths (computed, isolated molecules, 298.15 K, bond dissociation enthalpies in kJ/mol, from a machine-learned potential, ±2 kJ/mol)

COC(=O)C(O)SC + BrBr → Br + CSC(O)C(=O)OCBr; broken H-C in COC(=O)C(O)SC 418.3, Br-Br in BrBr 192.5; formed H-Br in Br 364.7, C-Br in CSC(O)C(=O)OCBr 283.1; ΔH 610.8 - 647.8 = -37.0 kJ/mol